Calculated positions (Å) and forces (eV/Å, ±0.009), a distorted molecule. Atoms in the order of the SMILES, hydrogens last

## C=C=CCc1ccc(C(F)(F)F)cc1

Energy above the relaxed shape: 6.39 eV

23
positions, forces
C 3.45 0.31 2.79 7.49 2.56 9.15
C 3.02 -0.29 1.86 -7.84 -7.35 -9.43
C 2.23 -1.04 0.95 5.64 4.16 2.08
C 0.88 -1.53 1.10 -2.66 5.29 2.70
C -0.10 -0.63 0.18 2.31 -6.65 2.01
C -0.84 -1.29 -0.77 -0.70 -2.58 -2.80
C -1.71 -0.72 -1.63 -1.86 1.32 -1.51
C -2.00 0.72 -1.45 9.37 -11.13 5.30
C -2.66 1.32 -2.31 -12.61 6.79 -8.96
F -3.62 2.00 -1.51 0.21 0.95 -0.93
F -3.55 0.53 -3.08 1.58 0.25 0.77
F -2.22 2.18 -3.23 0.86 -0.21 0.95
C -1.19 1.29 -0.59 1.77 5.44 7.68
C -0.27 0.60 0.44 -1.29 7.10 -0.76
H 4.30 -0.20 3.52 -2.23 0.61 -1.57
H 3.60 1.33 2.97 -0.73 1.69 -0.08
H 2.78 -0.98 -0.01 -0.93 -0.82 0.10
H 0.46 -1.43 2.24 1.19 -0.24 -2.60
H 0.91 -2.48 0.85 -0.71 -4.53 -1.33
H -0.67 -2.34 -1.03 0.23 0.27 0.69
H -2.26 -1.22 -2.53 1.25 0.58 2.08
H -1.50 2.45 -0.21 1.26 -3.02 -1.56
H 0.35 1.11 1.29 -1.58 -0.51 -1.97